**Electron affinities of radicals (computed, isolated molecules, 298.15 K, ±0.02 eV)**

radical: anion, electron affinity (eV)
[O]C1CCCC1C1CC1: [O-]C1CCCC1C1CC1, 1.960
[O]C1CCCC1Cc1ccccc1: [O-]C1CCCC1Cc1ccccc1, 2.252
[O]C1CCCC1C(F)(F)F: [O-]C1CCCC1C(F)(F)F, 2.369